# Conformers (calculated, gas phase, atoms numbered as in the SMILES, hydrogens last, ±0.1 kcal/mol)

## CS(=O)(=O)COB(O)O

conformer: shape | energy above the lowest (kcal/mol)
1: C1-S2-C5-O6 54°; S2-C5-O6-B7 85°; C5-O6-B7-O8 159°; O6-B7-O8-H15 175°; O6-B7-O9-H16 -23°; hydrogen bond O9-H···O3 1.89 Å | 0.00
2: C1-S2-C5-O6 -54°; S2-C5-O6-B7 -85°; C5-O6-B7-O8 21°; O6-B7-O8-H15 22°; O6-B7-O9-H16 5°; hydrogen bond O8-H···O4 1.91 Å | 1.12
3: C1-S2-C5-O6 -62°; S2-C5-O6-B7 -91°; C5-O6-B7-O8 167°; O6-B7-O8-H15 176°; O6-B7-O9-H16 175° | 3.59
4: C1-S2-C5-O6 -58°; S2-C5-O6-B7 103°; C5-O6-B7-O8 -171°; O6-B7-O8-H15 1°; O6-B7-O9-H16 8° | 6.85

16
CS(=O)(=O)COB(O)O conformer 1, 0.00 kcal/mol
C -0.36 -2.15 0.43
S -1.30 -0.73 -0.01
O -1.10 -0.47 -1.41
O -2.63 -0.86 0.50
C -0.52 0.61 0.90
O 0.85 0.70 0.65
B 1.34 1.41 -0.44
O 2.63 1.80 -0.32
O 0.61 1.72 -1.55
H -0.49 -2.35 1.49
H -0.76 -2.97 -0.17
H 0.68 -1.97 0.18
H -1.09 1.49 0.60
H -0.68 0.40 1.96
H 2.95 2.21 -1.12
H -0.14 1.14 -1.69

16
CS(=O)(=O)COB(O)O conformer 2, 1.12 kcal/mol
C -0.24 1.15 1.82
S 0.68 -0.25 1.30
O 1.92 -0.30 2.01
O -0.20 -1.39 1.32
C 1.07 0.10 -0.41
O -0.05 0.39 -1.18
B -0.83 -0.61 -1.77
O -0.84 -1.89 -1.37
O -1.60 -0.24 -2.83
H 0.40 2.03 1.79
H -0.55 0.94 2.85
H -1.11 1.27 1.18
H 1.75 0.95 -0.41
H 1.61 -0.80 -0.75
H -0.56 -2.02 -0.46
H -1.44 0.67 -3.08

16
CS(=O)(=O)COB(O)O conformer 3, 3.59 kcal/mol
C 1.97 -0.87 -0.98
S 0.32 -0.43 -1.44
O -0.56 -1.46 -0.96
O 0.31 -0.05 -2.82
C 0.01 1.05 -0.48
O 0.08 0.75 0.88
B -1.05 0.37 1.56
O -0.83 -0.17 2.78
O -2.26 0.62 0.98
H 2.65 -0.09 -1.32
H 2.18 -1.81 -1.48
H 2.00 -0.98 0.10
H 0.77 1.78 -0.74
H -0.97 1.39 -0.81
H -1.62 -0.38 3.28
H -3.02 0.28 1.45

16
CS(=O)(=O)COB(O)O conformer 4, 6.85 kcal/mol
C -1.32 1.24 -0.17
S 0.00 1.44 0.98
O -0.49 1.11 2.28
O 0.66 2.69 0.73
C 1.18 0.17 0.49
O 0.62 -1.10 0.52
B 0.21 -1.80 -0.60
O -0.49 -2.94 -0.41
O 0.45 -1.43 -1.89
H -0.95 1.39 -1.19
H -1.78 0.27 -0.05
H -2.04 2.02 0.08
H 1.57 0.47 -0.49
H 1.98 0.25 1.23
H -0.64 -3.11 0.52
H 1.03 -0.68 -2.01

## Cc1ccc(NC(=O)NCO)cc1

1: C4-C5-N6-C7 -129°; C5-N6-C7-O8 177°; N6-C7-N9-C10 172°; C7-N9-C10-O11 -62°; N9-C10-O11-H23 67°; hydrogen bond O11-H···O8 2.25 Å | 0.00
2: C4-C5-N6-C7 -3°; C5-N6-C7-O8 -3°; N6-C7-N9-C10 -175°; C7-N9-C10-O11 64°; N9-C10-O11-H23 -68°; hydrogen bond O11-H···O8 2.28 Å | 0.18
3: C4-C5-N6-C7 176°; C5-N6-C7-O8 -3°; N6-C7-N9-C10 -174°; C7-N9-C10-O11 64°; N9-C10-O11-H23 -69°; hydrogen bond O11-H···O8 2.28 Å | 0.19
4: C4-C5-N6-C7 6°; C5-N6-C7-O8 0°; N6-C7-N9-C10 26°; C7-N9-C10-O11 -76°; N9-C10-O11-H23 -55°; hydrogen bond N6-H···O11 2.10 Å | 1.44